## Bond dissociation enthalpies, calculated (gas phase, 298.15 K, some bonds left out, machine-learned potential, ±0.4 kcal/mol)

### NCCC=CS

bond	radicals formed	bond dissociation enthalpy (kcal/mol)
C-C	[CH2]N + [CH2]C=CS	66.5
S-H	NCCC=C[S] + [H]	80.3
C-H	NC[CH]C=CS + [H]	85.5
C-N	[NH2] + [CH2]CC=CS	87.3
C-S	[CH]=CCCN + [SH]	87.6
C-H	N[CH]CC=CS + [H]	92.4
N-H	[NH]CCC=CS + [H]	100.5
C-C	[CH2]CN + [CH]=CS	102.7
C-H	NCCC=[C]S + [H]	105.5
C-H	NCC[C]=CS + [H]	109.2

### NC(O)C(=O)OCC=O

bond	radicals formed	bond dissociation enthalpy (kcal/mol)
C-N	[NH2] + O=CCOC(=O)[CH]O	75.3
C-H	N[C](O)C(=O)OCC=O + [H]	78.2
C-O	N[CH]C(=O)OCC=O + [OH]	78.9
C-C	[CH2]OC(=O)C(N)O + [CH]=O	80.9
C-H	NC(O)C(=O)O[CH]C=O + [H]	89.1
C-C	N[CH]O + O=[C]OCC=O	89.5
C-H	NC(O)C(=O)OC[C]=O + [H]	89.6
C-O	NC(O)[C]=O + [O]CC=O	101.0
N-H	[NH]C(O)C(=O)OCC=O + [H]	102.6
O-H	NC([O])C(=O)OCC=O + [H]	109.0